**Electron affinities of radicals (computed, isolated molecules, 298.15 K, machine-learned potential, ±0.02 eV)**

radical,anion,electron affinity (eV)
[CH2]S(=O)(=O)c1ccc(C(C)C)cn1,[CH2-]S(=O)(=O)c1ccc(C(C)C)cn1,2.327